Computed deprotonation enthalpies (isolated molecules, 298.15 K, from a machine-learned potential, ±0.03 eV):

O=C(O)COC(=O)NCCc1ccccc1:

ion formed: atom; deprotonation enthalpy (eV)
O=C([O-])COC(=O)NCCc1ccccc1: O; 14.362
O=C(O)COC(=O)[N-]CCc1ccccc1: N; 14.687
O=C(O)[CH-]OC(=O)NCCc1ccccc1: C; 15.617

CC(=O)Nc1ccc2nc(C#N)[nH]c2c1:

CC(=O)Nc1ccc2nc(C#N)[n-]c2c1: N; 14.056
CC(=O)[N-]c1ccc2nc(C#N)[nH]c2c1: N; 14.650
[CH2-]C(=O)Nc1ccc2nc(C#N)[nH]c2c1: C; 15.630

O=C1OC(C(F)(F)F)CC1Br:

O=C1OC(C(F)(F)F)C[C-]1Br: C; 15.118